# Geometry and vibrations (computed, isolated molecules, Å, at the energy minimum)

## COC(=O)/N=C\C=C/SC, C6H9NO2S

Harmonic vibrations (cm^-1): 26, 28, 48, 81, 130, 150, 158, 182, 227, 250, 325, 428, 448, 585, 651, 657, 738, 748, 776, 860, 902, 951, 980, 985, 1003, 1066, 1113, 1187, 1222, 1240, 1276, 1356, 1374, 1428, 1479, 1480, 1491, 1497, 1509, 1610, 1686, 1782, 3055, 3066, 3125, 3148, 3150, 3158, 3164, 3181, 3191
Zero-point energy: 384.9 kJ/mol
Entropy at 298.15 K (vibrations below 60 cm^-1 counted as 60): 457.0 J/(mol K)
Rotational constants (GHz): 3.710, 0.397, 0.391

19
COC(=O)/N=C\C=C/SC
O 0.961 0.408 -2.866
H 2.439 1.346 -3.858
H 0.288 -0.996 4.482
H -0.838 -2.346 4.692
H 0.799 1.891 -4.308
C 1.452 1.599 -3.490
C -0.182 -0.315 1.728
S -0.555 -1.874 2.404
H -1.471 -0.733 4.321
C -0.243 0.009 0.423
N -0.714 -0.701 -1.864
C -0.652 -1.425 4.146
H 1.506 2.411 -2.770
O -0.923 1.542 -2.380
H -1.098 -1.868 -0.270
H 0.052 1.005 0.122
H 0.157 0.424 2.445
C -0.269 0.532 -2.353
C -0.708 -0.909 -0.602

## COC(=O)/N=C\C=C\SC, C6H9NO2S

Harmonic vibrations (cm^-1): 23, 27, 69, 110, 130, 149, 156, 175, 183, 296, 311, 362, 382, 561, 588, 667, 740, 809, 844, 884, 906, 950, 978, 994, 1002, 1067, 1160, 1187, 1223, 1252, 1278, 1318, 1363, 1415, 1480, 1481, 1491, 1497, 1509, 1623, 1684, 1777, 3055, 3065, 3114, 3147, 3150, 3150, 3158, 3180, 3181
Zero-point energy: 384.6 kJ/mol
Entropy at 298.15 K (vibrations below 60 cm^-1 counted as 60): 457.6 J/(mol K)
Rotational constants (GHz): 2.936, 0.403, 0.380

19
COC(=O)/N=C\C=C\SC
N 1.699 -1.456 0.107
H -0.182 4.225 -2.068
O 1.127 -1.231 2.339
H 1.903 -0.161 -1.421
O 0.312 -2.918 1.090
H -1.191 3.185 -3.114
H -1.938 4.445 -2.119
C -0.081 1.487 -1.039
C -1.136 3.713 -2.166
H -1.014 -2.663 2.670
C 1.322 -0.418 -0.538
C 1.026 -1.803 1.283
S -1.399 2.582 -0.789
C 0.201 0.449 -0.232
H 0.534 1.675 -1.913
H 0.408 -3.658 3.027
H -0.873 -4.294 1.956
H -0.387 0.251 0.655
C -0.332 -3.409 2.270

## COC(=O)/N=C/C=C\c1ccco1, C9H9NO3

Harmonic vibrations (cm^-1): 22, 44, 61, 96, 148, 156, 163, 194, 238, 279, 325, 378, 460, 517, 603, 611, 673, 729, 758, 764, 794, 823, 843, 888, 900, 938, 948, 1000, 1034, 1039, 1078, 1105, 1116, 1187, 1188, 1225, 1239, 1246, 1301, 1320, 1365, 1430, 1432, 1479, 1497, 1508, 1522, 1588, 1655, 1672, 1768, 3064, 3144, 3146, 3175, 3180, 3198, 3260, 3271, 3293
Zero-point energy: 443.1 kJ/mol
Entropy at 298.15 K (vibrations below 60 cm^-1 counted as 60): 464.6 J/(mol K)
Rotational constants (GHz): 2.196, 0.321, 0.285

22
COC(=O)/N=C/C=C\c1ccco1
C 1.721 -0.020 -0.734
C -0.219 4.259 -0.066
C 1.838 1.324 -0.783
O -1.717 -2.240 -0.082
O -0.328 -3.841 0.663
N 0.606 -2.050 -0.298
O -0.373 2.030 -0.041
C 0.552 -0.766 -0.317
H -2.132 -4.779 0.249
H -0.351 -0.236 -0.026
C -1.025 3.198 0.189
C -1.485 -4.562 1.095
C 1.027 3.710 -0.487
H 1.916 4.241 -0.775
C 0.886 2.351 -0.456
H -2.040 -3.983 1.828
H -0.482 5.297 0.034
H -2.042 3.107 0.522
H -1.107 -5.478 1.535
H 2.570 -0.624 -1.023
C -0.602 -2.667 0.091
H 2.787 1.728 -1.115

## COC(=O)/N=C\C=C/c1ccco1, C9H9NO3

Harmonic vibrations (cm^-1): 25, 33, 57, 83, 119, 150, 180, 183, 251, 265, 336, 448, 456, 585, 603, 635, 651, 689, 748, 757, 791, 836, 858, 888, 900, 903, 945, 980, 1003, 1035, 1066, 1096, 1109, 1186, 1187, 1222, 1244, 1249, 1276, 1323, 1397, 1433, 1441, 1479, 1497, 1509, 1526, 1590, 1669, 1681, 1782, 3065, 3147, 3170, 3181, 3186, 3196, 3260, 3272, 3294
Zero-point energy: 443.4 kJ/mol
Entropy at 298.15 K (vibrations below 60 cm^-1 counted as 60): 465.4 J/(mol K)
Rotational constants (GHz): 2.861, 0.301, 0.290

22
COC(=O)/N=C\C=C/c1ccco1
C 1.654 0.340 -2.352
C -3.312 -1.027 2.866
C -3.066 -1.782 1.767
O -2.069 -1.240 1.022
C -0.614 0.716 1.120
H 3.852 1.723 -1.950
C -1.664 -0.104 1.661
C -2.400 0.066 2.801
O 2.878 -0.111 -2.053
H 4.852 0.261 -2.175
H 0.850 1.335 -0.225
H -0.771 -1.257 -0.814
H -2.296 0.879 3.498
N 0.694 -0.627 -2.040
H 3.899 0.928 -3.531
C 0.110 0.575 -0.010
H -4.049 -1.226 3.623
H -3.491 -2.691 1.386
C 3.935 0.766 -2.458
H -0.400 1.577 1.741
O 1.426 1.394 -2.891
C -0.019 -0.498 -0.985

## CO/C=C\C=N, C4H7NO

Harmonic vibrations (cm^-1): 35, 138, 152, 170, 363, 402, 432, 735, 757, 851, 947, 948, 1088, 1105, 1156, 1185, 1202, 1281, 1294, 1392, 1446, 1490, 1507, 1514, 1647, 1706, 3030, 3084, 3101, 3159, 3166, 3218, 3471
Zero-point energy: 282.1 kJ/mol
Entropy at 298.15 K (vibrations below 60 cm^-1 counted as 60): 345.0 J/(mol K)
Rotational constants (GHz): 15.178, 1.610, 1.470

13
CO/C=C\C=N
C -1.083 -0.717 0.165
C 2.298 0.207 -0.627
C 0.212 -0.723 -0.179
C -1.789 0.468 0.614
H -1.637 -1.642 0.108
H 2.822 1.143 -0.467
H 0.708 -1.627 -0.515
H 2.813 -0.594 -0.096
N -3.029 0.405 0.932
O 0.985 0.385 -0.118
H 2.272 -0.018 -1.694
H -3.361 1.323 1.218
H -1.211 1.392 0.659